Computed reaction energies (isolated molecules, 298.15 K, machine-learned potential, ±0.6 kcal/mol):

reaction: type; reaction enthalpy (kcal/mol)
ClC1(Br)OCOO1 + Cl ⇌ BrC1OCOO1 + ClCl: reverse of the chlorination of a saturated carbon; 24.9
ClC1OOC(Br)O1 + Cl ⇌ BrC1OCOO1 + ClCl: reverse of the chlorination of a saturated carbon; 31.2
ClC1OCOO1 + Br ⇌ BrC1OCOO1 + Cl: reverse of the exchange of bromine for chlorine; -0.7
NC1OCOO1 + Br ⇌ BrC1OCOO1 + N: reverse of the exchange of bromine for amino; 5.3
CC#N + COCOC ⇌ COCOCC#N + C: reverse of the exchange of groups with methane; 0.2
COCOCC(N)=O ⇌ COCOCC#N + O: reverse of the addition of water to the C≡N bond; 21.5
COCOC(Cl)C#N + Cl ⇌ COCOCC#N + ClCl: reverse of the chlorination of a saturated carbon; 25.4
C#N + CCOCOC ⇌ COCOCC#N + C: reverse of the exchange of groups with methane; -4.8
COC(Cl)OCC#N + Cl ⇌ COCOCC#N + ClCl: reverse of the chlorination of a saturated carbon; 31.6
CSc1ncc(O)cc1Cl + Cl ⇌ CSc1ccc(O)cn1 + ClCl: reverse of the chlorination of the aromatic ring; 28.3
CSc1ccc(O)c([N+](=O)[O-])n1 + O ⇌ CSc1ccc(O)cn1 + O[N+](=O)[O-]: reverse of the nitration of the aromatic ring with nitric acid; 33.7
CSc1ncc(O)cc1[N+](=O)[O-] + O ⇌ CSc1ccc(O)cn1 + O[N+](=O)[O-]: reverse of the nitration of the aromatic ring with nitric acid; 26.0
Oc1ccc(SCCl)nc1 + Cl ⇌ CSc1ccc(O)cn1 + ClCl: reverse of the chlorination of a saturated carbon; 26.3
CSc1cc(Cl)c(O)cn1 + Cl ⇌ CSc1ccc(O)cn1 + ClCl: reverse of the chlorination of the aromatic ring; 29.8
CS(=O)c1ccc(O)cn1 + O ⇌ CSc1ccc(O)cn1 + OO: reverse of the oxidation of the sulfur atom with hydrogen peroxide; 49.8
C=CC1CC(C#N)CS1 ⇌ C#CC1CC(C#N)CS1 + [H][H]: reverse of the hydrogenation of the C#C bond to C=C; 42.8
C#CC1CC(C(N)=O)CS1 ⇌ C#CC1CC(C#N)CS1 + O: reverse of the addition of water to the C≡N bond; 18.4
C#CC1CC(C)CS1 + C#N ⇌ C#CC1CC(C#N)CS1 + C: reverse of the exchange of groups with methane; -7.3
C#CC1CC(C#N)CS1=O + O ⇌ C#CC1CC(C#N)CS1 + OO: reverse of the oxidation of the sulfur atom with hydrogen peroxide; 51.2
C#CC1CC(C#N)C(Cl)S1 + Cl ⇌ C#CC1CC(C#N)CS1 + ClCl: reverse of the chlorination of a saturated carbon; 27.4
C#CC1SCC(C#N)C1Cl + Cl ⇌ C#CC1CC(C#N)CS1 + ClCl: reverse of the chlorination of a saturated carbon; 27.4
C#C + CC1CC(C#N)CS1 ⇌ C#CC1CC(C#N)CS1 + C: reverse of the exchange of groups with methane; -4.2
CSc1cc([N+](=O)[O-])ncc1O + O ⇌ CSc1ccncc1O + O[N+](=O)[O-]: reverse of the nitration of the aromatic ring with nitric acid; 28.9
CSc1c(O)cncc1Cl + Cl ⇌ CSc1ccncc1O + ClCl: reverse of the chlorination of the aromatic ring; 28.2
CS(=O)c1ccncc1O + O ⇌ CSc1ccncc1O + OO: reverse of the oxidation of the sulfur atom with hydrogen peroxide; 52.5
CSc1ccnc(Cl)c1O + Cl ⇌ CSc1ccncc1O + ClCl: reverse of the chlorination of the aromatic ring; 29.9
CSc1c(O)cncc1[N+](=O)[O-] + O ⇌ CSc1ccncc1O + O[N+](=O)[O-]: reverse of the nitration of the aromatic ring with nitric acid; 24.9
Oc1cnccc1SCCl + Cl ⇌ CSc1ccncc1O + ClCl: reverse of the chlorination of a saturated carbon; 26.4
CCC + CCC(=NC)OC ⇌ CN=C(CC(C)C)OC + C: reverse of the exchange of groups with methane; -5.1
CNC(CC(C)C)OC ⇌ CN=C(CC(C)C)OC + [H][H]: reverse of the hydrogenation of the C=N bond; 12.3
COC(CC(C)C)=NCCl + Cl ⇌ CN=C(CC(C)C)OC + ClCl: reverse of the chlorination of a saturated carbon; 30.4
CN=C(CC(C)(C)Cl)OC + Cl ⇌ CN=C(CC(C)C)OC + ClCl: reverse of the chlorination of a saturated carbon; 32.4
CCC(C)C + CN=COC ⇌ CN=C(CC(C)C)OC + C: reverse of the exchange of groups with methane; -6.9